Electron affinities of radicals, calculated (isolated molecules, 298.15 K, ±2 kJ/mol)

radical: anion; electron affinity (kJ/mol)
[O]CC=CC(=O)CC1CC1: O=C(C=CC[O-])CC1CC1; 232
O=C([CH]C1CC1)C=CCO: O=C(C=CCO)[CH-]C1CC1; 220